Tautomeric equilibria (calculated, isolated molecules, 298.15 K, from a machine-learned potential, ±0.5 kcal/mol)

tautomer A	tautomer B	ΔH (A to B) (kcal/mol)	ΔG (A to B) (kcal/mol)	B at equilibrium (%)
COC(=O)c1ccnc(O)n1	COC(=O)c1cc[nH]c(=O)n1	3.4	3.1	<1
COC(=O)c1ccnc(O)n1	COC(=O)c1ccnc(=O)[nH]1	0.6	0.3	38